Relaxed molecules, computed positions (Å). Atoms in the order of the SMILES, hydrogens last

{"atoms": ["C", "O", "C", "O", "C", "C", "O", "C", "C", "P", "C", "C", "H", "H", "H", "H", "H", "H", "H", "H", "H", "H", "H", "H", "H"],
 "positions": [[-0.937, 3.794, -0.55], [-1.533, 2.689, 0.14], [-1.759, 1.614, -0.621], [-1.509, 1.56, -1.799], [-2.357, 0.495, 0.195], [-1.492, 0.107, 1.389], [-1.924, 0.208, 2.519], [-0.131, -0.411, 1.148], [0.387, -0.647, -0.067], [2.076, -1.171, -0.426], [2.552, -1.989, 1.141], [1.698, -2.636, -1.469], [0.034, 3.508, -0.945], [-1.575, 4.116, -1.369], [-0.836, 4.578, 0.191], [-2.507, -0.356, -0.464], [-3.314, 0.821, 0.598], [0.429, -0.603, 2.056], [-0.208, -0.433, -0.951], [1.785, -2.678, 1.494], [3.476, -2.54, 0.968], [2.751, -1.244, 1.909], [1.064, -3.356, -0.951], [2.632, -3.118, -1.756], [1.197, -2.308, -2.38]]}

Bonds of each atom but hydrogen, with their lengths:
C1: O2 1.433, H13 1.087, H14 1.087, H15 1.083
O2: C1 1.433, C3 1.336
C3: O2 1.336, O4 1.205, C5 1.509
O4: C3 1.205
C5: C3 1.509, C6 1.525, H16 1.087, H17 1.088
C6: C5 1.525, O7 1.214, C8 1.476
O7: C6 1.214
C8: C6 1.476, C9 1.342, H18 1.084
C9: C8 1.342, P10 1.804, H19 1.087
P10: C9 1.804, C11 1.831, C12 1.838
C11: P10 1.831, H20 1.090, H21 1.090, H22 1.088
C12: P10 1.838, H23 1.090, H24 1.090, H25 1.090

Double bonds: C3=O4, C6=O7, C8=C9

SMILES: COC(=O)CC(=O)/C=C/P(C)C

{"atoms": ["C", "C", "C", "C", "C", "C", "O", "C", "C", "C", "O", "C", "C", "O", "C", "C", "H", "H", "H", "H", "H", "H", "H", "H", "H", "H", "H", "H", "H", "H"],
 "positions": [[-3.333, 4.151, 0.411], [-2.467, 2.934, 0.261], [-1.642, 2.778, -0.851], [-0.821, 1.664, -0.981], [-0.809, 0.68, 0.008], [0.05, -0.532, -0.085], [0.087, -1.341, 0.823], [0.871, -0.75, -1.341], [1.694, -2.018, -1.237], [2.798, -1.866, -0.216], [3.318, -0.798, 0.025], [3.269, -3.09, 0.5], [2.289, -3.919, 1.211], [2.857, -4.352, -0.023], [-1.633, 0.832, 1.124], [-2.452, 1.943, 1.245], [-3.632, 4.544, -0.56], [-2.797, 4.94, 0.937], [-4.231, 3.924, 0.983], [-1.643, 3.534, -1.626], [-0.191, 1.571, -1.855], [1.523, 0.113, -1.485], [0.194, -0.79, -2.197], [2.182, -2.236, -2.19], [1.078, -2.879, -0.997], [4.285, -3.04, 0.87], [1.246, -3.635, 1.171], [2.619, -4.467, 2.083], [-1.619, 0.063, 1.884], [-3.093, 2.044, 2.11]]}

Bonds of each atom but hydrogen, with their lengths:
C1: C2 1.501, H17 1.089, H18 1.089, H19 1.089
C2: C1 1.501, C3 1.393, C16 1.397
C3: C2 1.393, C4 1.390, H20 1.083
C4: C3 1.390, C5 1.395, H21 1.081
C5: C4 1.395, C6 1.488, C15 1.396
C6: C5 1.488, O7 1.217, C8 1.516
O7: C6 1.217
C8: C6 1.516, C9 1.515, H22 1.091, H23 1.092
C9: C8 1.515, C10 1.511, H24 1.093, H25 1.086
C10: C9 1.511, O11 1.212, C12 1.494
O11: C10 1.212
C12: C10 1.494, C13 1.467, O14 1.427, H26 1.082
C13: C12 1.467, O14 1.426, H27 1.082, H28 1.081
O14: C12 1.427, C13 1.426
C15: C5 1.396, C16 1.386, H29 1.081
C16: C2 1.397, C15 1.386, H30 1.081

Double bonds: C6=O7, C10=O11
Aromatic bonds: C2:C3, C2:C16, C3:C4, C4:C5, C5:C15, C15:C16

SMILES: Cc1ccc(C(=O)CCC(=O)[C@H]2CO2)cc1

{"atoms": ["O", "C", "O", "C", "Si", "C", "C", "C", "C", "N", "C", "C", "H", "H", "H", "H", "H", "H", "H", "H", "H", "H", "H"],
 "positions": [[-2.18, -0.558, -1.016], [-1.562, -1.185, -0.192], [-1.49, -2.531, -0.21], [-0.833, -0.598, 0.977], [-1.983, -0.545, 2.48], [-0.315, 0.814, 0.661], [0.781, 0.798, -0.37], [2.097, 0.516, -0.013], [3.077, 0.485, -0.997], [2.836, 0.712, -2.291], [1.572, 0.98, -2.625], [0.522, 1.035, -1.716], [-2.011, -2.821, -0.97], [-0.009, -1.266, 1.233], [-3.065, 0.421, 2.216], [-2.548, -1.878, 2.752], [-1.183, -0.089, 3.633], [0.064, 1.267, 1.579], [-1.148, 1.422, 0.308], [2.364, 0.33, 1.02], [4.106, 0.275, -0.735], [1.39, 1.165, -3.676], [-0.482, 1.252, -2.051]]}

Bonds of each atom but hydrogen, with their lengths:
O1: C2 1.206
C2: O1 1.206, O3 1.348, C4 1.498
O3: C2 1.348, H13 0.966
C4: C2 1.498, Si5 1.893, C6 1.537, H14 1.091
Si5: C4 1.893, H15 1.474, H16 1.473, H17 1.476
C6: C4 1.537, C7 1.505, H18 1.092, H19 1.090
C7: C6 1.505, C8 1.392, C12 1.391
C8: C7 1.392, C9 1.389, H20 1.083
C9: C8 1.389, N10 1.336, H21 1.082
N10: C9 1.336, C11 1.335
C11: N10 1.335, C12 1.390, H22 1.083
C12: C7 1.391, C11 1.390, H23 1.080

Double bond: O1=C2
Aromatic bonds: C7:C8, C7:C12, C8:C9, C9:N10, N10:C11, C11:C12

SMILES: O=C(O)[C@H]([SiH3])Cc1ccncc1

{"atoms": ["N", "C", "C", "C", "C", "C", "C", "C", "C", "O", "C", "F", "F", "F", "C", "C", "C", "C", "H", "H", "H", "H", "H", "H", "H", "H", "H", "H", "H", "H"],
 "positions": [[-0.382, -3.336, 3.847], [0.04, -2.546, 2.775], [-0.827, -1.615, 2.194], [-0.393, -0.793, 1.167], [0.916, -0.869, 0.69], [1.369, 0.027, -0.45], [1.257, 1.472, -0.068], [0.541, 2.368, -0.744], [-0.219, 2.033, -1.982], [-1.627, 2.345, -1.709], [-2.253, 3.035, -2.661], [-2.214, 2.426, -3.858], [-3.519, 3.185, -2.315], [-1.726, 4.255, -2.85], [-0.116, 0.6, -2.381], [0.603, -0.291, -1.699], [1.776, -1.793, 1.274], [1.35, -2.623, 2.304], [-1.374, -3.495, 3.876], [0.127, -4.199, 3.948], [-1.845, -1.538, 2.555], [-1.08, -0.08, 0.728], [2.427, -0.2, -0.627], [1.784, 1.774, 0.828], [0.479, 3.395, -0.409], [0.097, 2.682, -2.802], [-0.666, 0.304, -3.265], [0.638, -1.32, -2.033], [2.797, -1.871, 0.92], [2.038, -3.332, 2.748]]}

Bonds of each atom but hydrogen, with their lengths:
N1: C2 1.397, H19 1.005, H20 1.007
C2: N1 1.397, C3 1.399, C18 1.394
C3: C2 1.399, C4 1.385, H21 1.083
C4: C3 1.385, C5 1.395, H22 1.083
C5: C4 1.395, C6 1.519, C17 1.391
C6: C5 1.519, C7 1.499, C16 1.499, H23 1.096
C7: C6 1.499, C8 1.331, H24 1.082
C8: C7 1.331, C9 1.491, H25 1.082
C9: C8 1.491, O10 1.468, C15 1.491, H26 1.092
O10: C9 1.468, C11 1.332
C11: O10 1.332, F12 1.344, F13 1.321, F14 1.342
F12: C11 1.344
F13: C11 1.321
F14: C11 1.342
C15: C9 1.491, C16 1.333, H27 1.082
C16: C6 1.499, C15 1.333, H28 1.082
C17: C5 1.391, C18 1.390, H29 1.083
C18: C2 1.394, C17 1.390, H30 1.083

Double bonds: C7=C8, C15=C16
Aromatic bonds: C2:C3, C2:C18, C3:C4, C4:C5, C5:C17, C17:C18

SMILES: Nc1ccc([C@@H]2C=C[C@H](OC(F)(F)F)C=C2)cc1

{"atoms": ["N", "C", "C", "C", "C", "C", "C", "F", "C", "C", "C", "O", "C", "C", "H", "H", "H", "H", "H", "H", "H", "H", "H", "H", "H", "H"],
 "positions": [[-1.775, -4.251, -3.332], [-1.6, -3.301, -2.693], [-1.377, -2.127, -1.899], [-1.015, -2.254, -0.558], [-0.799, -1.117, 0.207], [-0.937, 0.15, -0.359], [-0.656, 1.378, 0.462], [-1.527, 2.393, 0.059], [0.754, 1.916, 0.27], [1.885, 0.988, 0.707], [2.052, 0.85, 2.205], [0.934, 0.143, 2.737], [-1.301, 0.27, -1.699], [-1.524, -0.861, -2.47], [-0.91, -3.237, -0.124], [-0.514, -1.206, 1.245], [-0.858, 1.18, 1.512], [0.865, 2.147, -0.792], [0.821, 2.861, 0.814], [2.821, 1.387, 0.314], [1.759, -0.004, 0.269], [2.975, 0.307, 2.42], [2.124, 1.842, 2.662], [1.049, 0.063, 3.686], [-1.427, 1.252, -2.131], [-1.813, -0.772, -3.507]]}

Bonds of each atom but hydrogen, with their lengths:
N1: C2 1.158
C2: N1 1.158, C3 1.435
C3: C2 1.435, C4 1.395, C14 1.397
C4: C3 1.395, C5 1.387, H15 1.080
C5: C4 1.387, C6 1.395, H16 1.080
C6: C5 1.395, C7 1.504, C13 1.394
C7: C6 1.504, F8 1.397, C9 1.521, H17 1.087
F8: C7 1.397
C9: C7 1.521, C10 1.527, H18 1.092, H19 1.092
C10: C9 1.527, C11 1.514, H20 1.091, H21 1.092
C11: C10 1.514, O12 1.426, H22 1.092, H23 1.095
O12: C11 1.426, H24 0.959
C13: C6 1.394, C14 1.387, H25 1.080
C14: C3 1.397, C13 1.387, H26 1.080

Triple bond: N1#C2
Aromatic bonds: C3:C4, C3:C14, C4:C5, C5:C6, C6:C13, C13:C14

SMILES: N#Cc1ccc([C@H](F)CCCO)cc1

{"atoms": ["C", "S", "O", "O", "C", "C", "C", "C", "C", "C", "Br", "H", "H", "H", "H", "H", "H", "H", "H", "H"],
 "positions": [[-2.151, -2.848, -0.958], [-2.009, -1.17, -1.487], [-2.326, -1.126, -2.884], [-2.725, -0.352, -0.552], [-0.299, -0.835, -1.318], [0.125, 0.044, -0.399], [1.515, 0.41, -0.239], [1.988, 1.293, 0.668], [1.188, 2.034, 1.615], [1.659, 2.884, 2.535], [3.481, 3.276, 2.78], [-1.525, -3.474, -1.588], [-1.862, -2.919, 0.086], [-3.198, -3.115, -1.087], [0.351, -1.333, -2.024], [-0.626, 0.494, 0.237], [2.224, -0.073, -0.9], [3.055, 1.473, 0.697], [0.112, 1.916, 1.601], [1.022, 3.42, 3.219]]}

Bonds of each atom but hydrogen, with their lengths:
C1: S2 1.765, H12 1.087, H13 1.086, H14 1.088
S2: C1 1.765, O3 1.433, O4 1.434, C5 1.751
O3: S2 1.433
O4: S2 1.434
C5: S2 1.751, C6 1.341, H15 1.081
C6: C5 1.341, C7 1.446, H16 1.082
C7: C6 1.446, C8 1.351, H17 1.083
C8: C7 1.351, C9 1.444, H18 1.082
C9: C8 1.444, C10 1.338, H19 1.083
C10: C9 1.338, Br11 1.880, H20 1.077
Br11: C10 1.880

Double bonds: S2=O3, S2=O4, C5=C6, C7=C8, C9=C10

SMILES: CS(=O)(=O)/C=C/C=C\C=C/Br

{"atoms": ["O", "C", "C", "C", "C", "C", "C", "C", "C", "C", "C", "C", "C", "C", "H", "H", "H", "H", "H", "H", "H", "H", "H", "H", "H", "H", "H", "H"],
 "positions": [[-0.571, 2.307, -1.733], [0.449, 2.13, -1.113], [0.564, 1.299, 0.138], [0.707, 2.258, 1.328], [0.992, 1.481, 2.605], [0.052, 0.321, 2.753], [-0.676, -0.162, 1.744], [-0.62, 0.348, 0.328], [-0.556, -0.796, -0.662], [-1.369, -0.809, -1.794], [-1.287, -1.851, -2.713], [-0.389, -2.893, -2.512], [0.427, -2.889, -1.385], [0.341, -1.849, -0.467], [1.383, 2.636, -1.422], [1.489, 0.717, 0.06], [-0.227, 2.813, 1.435], [1.5, 2.984, 1.136], [0.9, 2.141, 3.469], [2.026, 1.123, 2.605], [-0.037, -0.133, 3.732], [-1.351, -0.991, 1.924], [-1.535, 0.91, 0.117], [-2.056, 0.01, -1.96], [-1.925, -1.848, -3.586], [-0.327, -3.703, -3.226], [1.126, -3.697, -1.218], [0.968, -1.856, 0.416]]}

Bonds of each atom but hydrogen, with their lengths:
O1: C2 1.207
C2: O1 1.207, C3 1.506, H15 1.106
C3: C2 1.506, C4 1.535, C8 1.530, H16 1.096
C4: C3 1.535, C5 1.522, H17 1.092, H18 1.092
C5: C4 1.522, C6 1.500, H19 1.091, H20 1.094
C6: C5 1.500, C7 1.335, H21 1.083
C7: C6 1.335, C8 1.506, H22 1.084
C8: C3 1.530, C7 1.506, C9 1.514, H23 1.094
C9: C8 1.514, C10 1.394, C14 1.397
C10: C9 1.394, C11 1.392, H24 1.082
C11: C10 1.392, C12 1.390, H25 1.081
C12: C11 1.390, C13 1.391, H26 1.082
C13: C12 1.391, C14 1.390, H27 1.081
C14: C9 1.397, C13 1.390, H28 1.083

Double bonds: O1=C2, C6=C7
Aromatic bonds: C9:C10, C9:C14, C10:C11, C11:C12, C12:C13, C13:C14

SMILES: O=C[C@H]1CCC=C[C@@H]1c1ccccc1